Isomers of C7H10O3, calculated (gas phase, 298.15 K, from a machine-learned potential, ±0.2 kcal/mol)

isomer,ΔH relative to the lowest isomer listed (kcal/mol)
C=C[C@H](O)OC/C=C/C=O,0.0
C=C[C@H](O)OC/C=C\C=O,3.2